Computed addition of bromine to the C=C bond with BrBr by substituent (gas phase, 298.15 K, ±0.5 kcal/mol)

substituent: molecule; product; reaction enthalpy (kcal/mol)
- bromo: COCC1C=C(Br)C1; COCC1CC(Br)(Br)C1Br; -30.3
- cyano: COCC1C=C(C#N)C1; COCC1CC(Br)(C#N)C1Br; -28.2
- amino: COCC1C=C(N)C1; COCC1CC(N)(Br)C1Br; -32.4
- H: COCC1C=CC1; COCC1CC(Br)C1Br; -35.4
- 4-pyridyl: COCC1C=C(c2ccncc2)C1; COCC1CC(Br)(c2ccncc2)C1Br; -30.1
- difluoromethyl: COCC1C=C(C(F)F)C1; COCC1CC(Br)(C(F)F)C1Br; -34.3